Reaction energies, computed (isolated molecules, 298.15 K, ±3 kJ/mol)

| reaction | type | heat of reaction (kJ/mol) |
| --- | --- | --- |
| CC(=O)NC(C(C)=O)c1ccccc1 + water, O -> CC(=O)NC(c1ccccc1)C(C)(O)O | hydration of the carbonyl group | -26.5 |
| CC(=O)NC(C(C)=O)c1ccccc1 + methylamine, CN -> CN=C(C)C(NC(C)=O)c1ccccc1 + water, O | imine formation with methylamine | -8.1 |
| CC(=O)NC(C(C)=O)c1ccccc1 + methanol, CO -> COC(C)(O)C(NC(C)=O)c1ccccc1 | addition of methanol to the carbonyl group | -36.0 |
| CC(=O)NC(C(C)=O)c1ccccc1 + chlorine, ClCl -> CC(=O)NC(C(C)=O)c1ccccc1Cl + hydrogen chloride, Cl | chlorination of the aromatic ring | -122.3 |
| Cc1cccc(C(=O)OO)c1 + dimethyl sulfide, CSC -> Cc1cccc(C(=O)O)c1 + dimethyl sulfoxide, CS(C)=O | oxidation of dimethyl sulfide by the hydroperoxide | -201.1 |
| Cc1cccc(C(=O)OO)c1 + nitric acid, O[N+](=O)[O-] -> Cc1cc(C(=O)OO)cc([N+](=O)[O-])c1 + water, O | nitration of the aromatic ring with nitric acid | -119.9 |
| Cc1cccc(C(=O)OO)c1 + nitric acid, O[N+](=O)[O-] -> Cc1cccc(C(=O)OO)c1[N+](=O)[O-] + water, O | nitration of the aromatic ring with nitric acid | -92.0 |
| Cc1cccc(C(=O)OO)c1 + chlorine, ClCl -> Cc1cccc(C(=O)OO)c1Cl + hydrogen chloride, Cl | chlorination of the aromatic ring | -101.3 |
| NCc1ccc2c(Cc3ccccc3)c[nH]c2c1 + chlorine, ClCl -> NCc1ccc2c(C(Cl)c3ccccc3)c[nH]c2c1 + hydrogen chloride, Cl | chlorination of a saturated carbon | -122.6 |
| NCc1ccc2c(Cc3ccccc3)c[nH]c2c1 + chlorine, ClCl -> NCc1cc2[nH]cc(Cc3ccccc3)c2cc1Cl + hydrogen chloride, Cl | chlorination of the aromatic ring | -126.7 |
| NCc1ccc2c(Cc3ccccc3)c[nH]c2c1 + methane, C -> Cc1c[nH]c2cc(CN)ccc12 + toluene, Cc1ccccc1 | exchange of groups with methane | 13.1 |
| NCc1ccc2c(Cc3ccccc3)c[nH]c2c1 + methane, C -> methylamine, CN + Cc1ccc2c(Cc3ccccc3)c[nH]c2c1 | exchange of groups with methane | 17.8 |
| NC1CCC(F)CC1 + chlorine, ClCl -> NC1(Cl)CCC(F)CC1 + hydrogen chloride, Cl | chlorination of a saturated carbon | -160.0 |
| NC1CCC(F)CC1 + chlorine, ClCl -> NC1CCC(F)CC1Cl + hydrogen chloride, Cl | chlorination of a saturated carbon | -135.0 |